**Calculated geometry (gas phase, Å, at the energy minimum)**

OB(O)C/C=C/[C@H]1CO1, C5H9BO3

Rotational constants (GHz): 4.911, 0.617, 0.569

18
OB(O)C/C=C/[C@H]1CO1
O -2.486 -0.329 -0.934
C 2.020 0.090 -0.770
H 2.090 1.104 -1.147
H -1.577 -0.419 -1.230
H -1.500 1.296 1.880
B -2.568 0.144 0.341
C -0.067 0.715 0.392
O 2.338 -0.916 -1.748
O -3.798 0.322 0.893
H -4.499 0.065 0.289
H 4.194 -0.240 -0.963
H 0.797 -1.204 0.491
H 0.037 1.709 -0.036
C 0.863 -0.196 0.093
C -1.286 0.457 1.217
H -1.123 -0.413 1.860
C 3.254 -0.692 -0.676
H 3.311 -1.494 0.049

OB(O)C/C=C\[C@H]1CO1, C5H9BO3

Rotational constants (GHz): 3.054, 1.056, 0.860

18
OB(O)C/C=C\[C@H]1CO1
O -0.014 2.673 2.039
H 1.166 -1.696 -1.637
H -0.347 -2.499 0.592
C 0.238 -1.364 -1.184
H 1.858 0.869 1.703
H 0.314 -0.935 2.243
C 0.097 -1.561 0.280
B -0.010 1.801 0.991
C 0.488 -0.679 1.205
H -0.735 3.302 1.960
H 1.581 0.679 -0.031
C 1.100 0.664 0.949
O -0.214 -0.112 -1.743
O -0.960 1.918 0.030
C -0.937 -1.311 -2.053
H -1.917 -1.374 -1.598
H -0.862 -1.623 -3.085
H -0.846 1.247 -0.659

O=C(O)N(c1ccncc1)C1CCC1, C10H12N2O2

Rotational constants (GHz): 0.906, 0.610, 0.443

26
O=C(O)N(c1ccncc1)C1CCC1
N -1.018 0.220 0.192
C -0.214 1.227 0.862
C 0.633 -2.944 -0.792
H -0.340 0.352 -2.398
C 0.908 0.805 1.832
O -2.983 0.998 1.071
C -0.017 -2.003 -0.003
H 0.503 2.986 -0.363
H 0.653 0.702 2.884
H 0.838 -1.443 -3.658
H 2.753 1.980 1.255
H 0.922 -3.898 -0.371
H 1.310 1.433 -0.688
N 0.941 -2.752 -2.077
H 1.407 -0.098 1.482
C 1.676 2.063 1.364
C -0.068 -0.575 -1.914
C 0.587 -1.582 -2.614
H 1.441 2.926 1.985
H -3.895 -0.723 -0.067
H -0.918 1.887 1.361
C -2.364 0.208 0.396
O -2.957 -0.813 -0.265
H -0.248 -2.207 1.032
C 0.826 2.044 0.073
C -0.376 -0.791 -0.579

Cc1ccc(C(=S)CC2CC2)cc1, C12H14S

Rotational constants (GHz): 1.202, 0.407, 0.334

27
Cc1ccc(C(=S)CC2CC2)cc1
C -0.620 -0.328 2.384
C 2.669 0.979 -3.424
C -1.723 -0.321 0.145
H -1.038 -1.549 -2.155
H -1.809 -2.151 2.762
H 0.129 1.673 0.409
H -0.022 -2.365 3.046
C 1.307 1.393 -1.343
H -0.018 -0.323 4.525
H 1.953 2.229 -1.110
C -0.376 -0.727 -1.928
C -1.712 0.278 1.530
H -2.678 0.076 1.990
H -1.593 1.363 1.475
H -1.807 -0.128 4.245
H 0.820 -0.997 -3.676
H 0.393 -0.111 2.075
H 3.515 0.318 -3.233
H 3.009 2.003 -3.286
C -0.857 -1.686 2.976
S -2.928 -1.339 -0.285
C 0.668 -0.410 -2.779
C -0.856 -0.468 3.861
C -0.601 0.011 -0.757
C 0.267 1.074 -0.478
H 2.379 0.850 -4.465
C 1.528 0.657 -2.504

O=C/C=C/[C@H]1C[C@H]1c1ccc(F)cc1, C12H11FO

Rotational constants (GHz): 0.971, 0.372, 0.293

25
O=C/C=C/[C@H]1C[C@H]1c1ccc(F)cc1
H 1.023 2.261 -1.441
C -1.140 2.942 1.043
C -0.452 3.113 -0.142
H 2.833 -0.671 -1.907
H 0.155 0.020 2.094
C -2.093 -3.161 -0.245
H -0.639 3.985 -0.751
F -2.037 3.870 1.412
C -0.651 -2.933 -0.167
C -0.010 0.890 1.472
H -1.501 1.750 2.779
H 1.143 -0.070 -2.236
H -2.682 -2.299 -0.609
C 0.706 1.025 0.280
C 1.288 -1.412 -0.481
H 2.636 0.035 0.466
H -0.813 -0.972 -0.866
C -0.135 -1.748 -0.524
H -0.035 -3.750 0.187
C -0.938 1.846 1.863
O -2.639 -4.199 0.060
C 1.849 -0.461 -1.517
C 0.473 2.143 -0.517
C 1.717 -0.000 -0.105
H 1.943 -2.206 -0.149

O=C/C=C\[C@H]1C[C@H]1c1ccc(F)cc1, C12H11FO

Rotational constants (GHz): 1.297, 0.324, 0.280

25
O=C/C=C\[C@H]1C[C@H]1c1ccc(F)cc1
H 0.001 -0.497 3.274
C 0.281 -0.395 2.237
H 1.559 1.966 1.380
H -1.847 -3.491 0.583
H -1.625 0.677 -1.165
H -1.563 0.679 1.745
C 0.204 -1.753 0.075
H 0.537 -3.209 -1.409
C -0.081 -2.893 -0.579
F 1.322 3.649 -2.767
H 1.344 -0.320 2.054
C -0.745 1.284 -0.998
C -0.628 0.344 1.314
O -1.441 -4.792 -0.887
C -0.277 2.103 -2.017
C -1.202 -3.778 -0.263
C 1.046 2.000 0.429
C -0.518 -1.173 1.213
C -0.091 1.220 0.234
H -1.366 -1.719 1.594
H -0.771 2.157 -2.976
C 0.858 2.860 -1.785
H 2.413 3.435 -0.440
H 1.058 -1.179 -0.268
C 1.532 2.827 -0.579